# Conformers, computed (isolated molecules, atoms numbered as in the SMILES, hydrogens last, machine-learned potential, ±0.4 kJ/mol)

## O=C(Cc1nccs1)N[C@H]1CC[C@H]2COCC[C@H]2C1

conformer: shape | relative energy (kJ/mol)
- 1: O1-C2-C3-C4 147°; C2-C3-C4-N5 61°; O1-C2-N9-C10 1°; C2-N9-C10-C11 81°; N9 on C10 equatorial; C14 on C13 axial; C17 on C18 equatorial; C12 on C13 equatorial; C19 on C18 axial; hydrogen bond N9-H···N5 2.12 Å | 0.0
- 2: O1-C2-C3-C4 146°; C2-C3-C4-N5 58°; O1-C2-N9-C10 1°; C2-N9-C10-C11 78°; N9 on C10 equatorial; C14 on C13 axial; C17 on C18 equatorial; C12 on C13 equatorial; C19 on C18 axial; hydrogen bond N9-H···N5 2.10 Å | 0.1
- 3: O1-C2-C3-C4 142°; C2-C3-C4-N5 65°; O1-C2-N9-C10 -2°; C2-N9-C10-C11 -62°; N9 on C10 equatorial; C14 on C13 axial; C17 on C18 equatorial; C12 on C13 equatorial; C19 on C18 axial; hydrogen bond N9-H···N5 2.13 Å | 4.6
- 4: O1-C2-C3-C4 -139°; C2-C3-C4-N5 -59°; O1-C2-N9-C10 5°; C2-N9-C10-C11 75°; hydrogen bond N9-H···N5 2.10 Å | 19.6
- 5: O1-C2-C3-C4 -45°; C2-C3-C4-N5 127°; O1-C2-N9-C10 0°; C2-N9-C10-C11 -63°; N9 on C10 equatorial; C14 on C13 axial; C17 on C18 equatorial; C12 on C13 equatorial; C19 on C18 axial | 23.0

## O=C(Cc1nccs1)N[C@H]1CC[C@@H]2COCC[C@H]2C1

- 1: O1-C2-C3-C4 -145°; C2-C3-C4-N5 -62°; O1-C2-N9-C10 0°; C2-N9-C10-C11 157°; N9 on C10 equatorial; C14 on C13 equatorial; C17 on C18 equatorial; C12 on C13 equatorial; C19 on C18 equatorial; hydrogen bond N9-H···N5 2.13 Å | 0.0
- 2: O1-C2-C3-C4 -140°; C2-C3-C4-N5 -63°; O1-C2-N9-C10 5°; C2-N9-C10-C11 77°; N9 on C10 equatorial; C14 on C13 equatorial; C17 on C18 equatorial; C12 on C13 equatorial; C19 on C18 equatorial; hydrogen bond N9-H···N5 2.13 Å | 0.1
- 3: O1-C2-C3-C4 145°; C2-C3-C4-N5 63°; O1-C2-N9-C10 0°; C2-N9-C10-C11 85°; N9 on C10 equatorial; C14 on C13 equatorial; C17 on C18 equatorial; C12 on C13 equatorial; C19 on C18 equatorial; hydrogen bond N9-H···N5 2.13 Å | 0.2
- 4: O1-C2-C3-C4 -143°; C2-C3-C4-N5 -61°; O1-C2-N9-C10 2°; C2-N9-C10-C11 -64°; N9 on C10 equatorial; C14 on C13 equatorial; C17 on C18 equatorial; C12 on C13 equatorial; C19 on C18 equatorial; hydrogen bond N9-H···N5 2.10 Å | 6.7
- 5: O1-C2-C3-C4 -66°; C2-C3-C4-N5 126°; O1-C2-N9-C10 -1°; C2-N9-C10-C11 159°; N9 on C10 equatorial; C14 on C13 equatorial; C17 on C18 equatorial; C12 on C13 equatorial; C19 on C18 equatorial | 18.2

## O=C(Cc1nccs1)N[C@H]1CC[C@@H]2COCC[C@@H]2C1

- 1: O1-C2-C3-C4 -146°; C2-C3-C4-N5 -63°; O1-C2-N9-C10 -2°; C2-N9-C10-C11 156°; N9 on C10 equatorial; C14 on C13 equatorial; C17 on C18 axial; C12 on C13 axial; C19 on C18 equatorial; hydrogen bond N9-H···N5 2.14 Å | 0.0
- 2: O1-C2-C3-C4 -136°; C2-C3-C4-N5 -66°; O1-C2-N9-C10 6°; C2-N9-C10-C11 83°; N9 on C10 equatorial; C14 on C13 equatorial; C17 on C18 axial; C12 on C13 axial; C19 on C18 equatorial; hydrogen bond N9-H···N5 2.17 Å | 0.7
- 3: O1-C2-C3-C4 -140°; C2-C3-C4-N5 -60°; O1-C2-N9-C10 4°; C2-N9-C10-C11 103°; N9 on C10 equatorial; C14 on C13 equatorial; C17 on C18 axial; C12 on C13 axial; C19 on C18 equatorial; hydrogen bond N9-H···N5 2.12 Å | 1.4
- 4: O1-C2-C3-C4 142°; C2-C3-C4-N5 61°; O1-C2-N9-C10 -2°; C2-N9-C10-C11 -62°; N9 on C10 equatorial; C14 on C13 equatorial; C17 on C18 axial; C12 on C13 axial; C19 on C18 equatorial; hydrogen bond N9-H···N5 2.10 Å | 7.0

## O=C(Cc1ncn[nH]1)[C@H]1NN[C@H]2NCC[C@H]21

- 1: O1-C2-C3-C4 -49°; C2-C3-C4-N5 -138°; O1-C2-C9-N10 -14°; hydrogen bond N8-H···O1 2.29 Å | 0.0
- 2: O1-C2-C3-C4 -123°; C2-C3-C4-N5 111°; O1-C2-C9-N10 -148° | 4.9
- 3: O1-C2-C3-C4 -30°; C2-C3-C4-N5 -149°; O1-C2-C9-N10 -19°; hydrogen bond N8-H···O1 2.19 Å | 6.8
- 4: O1-C2-C3-C4 -126°; C2-C3-C4-N5 108°; O1-C2-C9-N10 -145° | 8.2